Isomers (calculated, gas phase, 298.15 K):

C16H20N4O3 (±1.4 kJ/mol):

| isomer | enthalpy above the lowest of these (kJ/mol) |
| --- | --- |
| CN[C@@H]1CC[C@H](C#N)c2c(/C(C)=N/OC(=O)OC)ccnc2C1 | 10 |
| CN[C@@H]1CC[C@@H](C#N)c2c(/C(C)=N\OC(=O)OC)ccnc2C1 | 7 |
| CN[C@@H]1CC[C@H](C#N)c2c(/C(C)=N\OC(=O)OC)ccnc2C1 | 2 |
| CN[C@@H]1CC[C@@H](C#N)c2c(/C(C)=N/OC(=O)OC)ccnc2C1 | 0 |

C7H15NO2 (±1.9 kJ/mol):

| isomer | enthalpy above the lowest of these (kJ/mol) |
| --- | --- |
| C[C@@H](C[N+](=O)[O-])C(C)(C)C | 182 |
| CO[C@@](O)(CN)CC1CC1 | 61 |
| CO[C@@H]1CCN[C@@H](OC)C1 | 51 |
| CCCN(C=O)CCOC | 0 |

C10H13BN2O5S (±1.2 kJ/mol):

| isomer | enthalpy above the lowest of these (kJ/mol) |
| --- | --- |
| CS(=O)(=O)c1c(/C=N\O)cnc2c1[C@@H](B(O)O)CC2 | 15 |
| CS(=O)(=O)c1c(/C=N/O)cnc2c1[C@@H](B(O)O)CC2 | 0 |

C6H11NO2 (±0.8 kJ/mol):

| isomer | enthalpy above the lowest of these (kJ/mol) |
| --- | --- |
| C/C=N\C(=O)CCOC | 3 |
| C/C=N/C(=O)CCOC | 0 |

C14H21FN4O2 (±1.3 kJ/mol):

| isomer | enthalpy above the lowest of these (kJ/mol) |
| --- | --- |
| O=C[C@@H]1CCCC[C@@H](CCO)[C@@H](/C=C(/F)c2nn[nH]n2)C1 | 7 |
| O=C[C@@H]1CCCC[C@@H](CCO)[C@H](/C=C(/F)c2nn[nH]n2)C1 | 7 |
| O=C[C@@H]1CCCC[C@@H](CCO)[C@H](/C=C(\F)c2nn[nH]n2)C1 | 6 |
| O=C[C@@H]1CCCC[C@@H](CCO)[C@@H](/C=C(\F)c2nn[nH]n2)C1 | 0 |

C12H15N5O2S (±1.3 kJ/mol):

| isomer | enthalpy above the lowest of these (kJ/mol) |
| --- | --- |
| CC[C@@H]1c2c(nnc3cnnnc23)CC[C@@H]1S(C)(=O)=O | 14 |
| CC[C@@H]1c2c(nnc3cnnnc23)CC[C@H]1S(C)(=O)=O | 0 |

C12H17ClN4OS (±1.2 kJ/mol):

| isomer | enthalpy above the lowest of these (kJ/mol) |
| --- | --- |
| CO/N=C\[C@@]1(N[C@@H](NN)Sc2ccccc2)C[C@H]1Cl | 12 |
| CO/N=C/[C@@]1(N[C@H](NN)Sc2ccccc2)C[C@H]1Cl | 9 |
| CO/N=C/[C@@]1(N[C@H](NN)Sc2ccccc2)C[C@@H]1Cl | 5 |
| CO/N=C/[C@@]1(N[C@@H](NN)Sc2ccccc2)C[C@H]1Cl | 0 |

C7H17ClO2Si (±0.9 kJ/mol):

| isomer | enthalpy above the lowest of these (kJ/mol) |
| --- | --- |
| C[Si](C)(C)[C@@H](O)[C@@H](O)CCCl | 1 |
| C[Si](C)(C)[C@@H](O)[C@H](O)CCCl | 0 |